Acidities, calculated (gas phase, 298.15 K, ±0.5 kcal/mol)

O=S(=O)(O)OCCCl:

ion formed,atom,deprotonation enthalpy (kcal/mol)
O=S(=O)([O-])OCCCl,O,306.5

O=S(=O)(O)OCCO:

ion formed,atom,deprotonation enthalpy (kcal/mol)
O=S(=O)([O-])OCCO,O,308.7